Vibrations (calculated, isolated molecules, harmonic):

O=C(CO/C(=N/O)[C@H]1CCCCO1)N[C@H]1CCCCOC1, C14H24N2O5

Vibrational wavenumbers, cm⁻¹: 16, 19, 27, 38, 60, 67, 73, 98, 133, 144, 164, 195, 216, 237, 259, 272, 286, 292, 302, 340, 354, 356, 366, 390, 437, 446, 461, 500, 512, 538, 551, 596, 615, 634, 649, 663, 731, 809, 826, 832, 852, 858, 866, 892, 919, 931, 936, 946, 955, 981, 1012, 1020, 1031, 1038, 1050, 1072, 1083, 1090, 1100, 1125, 1136, 1138, 1154, 1161, 1189, 1206, 1225, 1243, 1248, 1257, 1274, 1289, 1294, 1300, 1313, 1321, 1333, 1340, 1342, 1368, 1370, 1375, 1383, 1386, 1387, 1390, 1405, 1409, 1416, 1418, 1428, 1445, 1479, 1488, 1488, 1493, 1493, 1498, 1501, 1506, 1511, 1515, 1568, 1719, 1738, 2984, 2995, 3020, 3027, 3029, 3034, 3040, 3040, 3043, 3048, 3050, 3070, 3071, 3078, 3086, 3093, 3093, 3102, 3104, 3111, 3117, 3123, 3612, 3854
Zero-point energy: 244.5 kcal/mol
Entropy at 298.15 K (vibrations below 60 cm^-1 counted as 60): 628.1 J/(mol K)
Rotational constants (GHz): 0.486, 0.143, 0.120

O=C(COC(=O)COc1cccnn1)Nc1conn1, C10H9N5O5

Vibrational wavenumbers, cm⁻¹: 17, 33, 43, 51, 57, 74, 84, 99, 139, 187, 217, 241, 266, 292, 352, 356, 372, 384, 469, 524, 546, 556, 565, 586, 620, 626, 635, 644, 708, 715, 747, 755, 819, 821, 826, 828, 906, 946, 977, 994, 1010, 1018, 1036, 1041, 1057, 1060, 1080, 1097, 1118, 1120, 1182, 1246, 1255, 1263, 1278, 1285, 1312, 1342, 1349, 1385, 1397, 1406, 1434, 1459, 1489, 1493, 1576, 1606, 1640, 1666, 1758, 1818, 3088, 3090, 3147, 3150, 3204, 3215, 3226, 3332, 3596
Zero-point energy: 129.2 kcal/mol
Entropy at 298.15 K (vibrations below 60 cm^-1 counted as 60): 564.5 J/(mol K)
Rotational constants (GHz): 0.469, 0.298, 0.199

O=C(COC(=O)c1cc2nscc2nn1)NC(=O)c1nnno1, C10H5N7O5S

Vibrational wavenumbers, cm⁻¹: 12, 17, 25, 46, 59, 81, 87, 95, 123, 129, 188, 211, 221, 259, 299, 316, 326, 356, 389, 414, 421, 478, 510, 518, 531, 536, 619, 639, 658, 663, 688, 691, 703, 714, 758, 782, 808, 811, 824, 835, 844, 857, 896, 913, 929, 979, 983, 1022, 1045, 1046, 1078, 1134, 1167, 1181, 1221, 1231, 1262, 1273, 1306, 1368, 1401, 1416, 1421, 1428, 1446, 1493, 1525, 1526, 1574, 1613, 1793, 1811, 1822, 3101, 3160, 3232, 3257, 3557
Zero-point energy: 107.4 kcal/mol
Entropy at 298.15 K (vibrations below 60 cm^-1 counted as 60): 597.6 J/(mol K)
Rotational constants (GHz): 1.094, 0.071, 0.070

O=C(COC(=O)c1ccccc1)Nc1ccc2cncnc2c1, C17H13N3O3

Vibrational wavenumbers, cm⁻¹: 16, 20, 32, 50, 56, 88, 126, 133, 162, 181, 182, 240, 273, 282, 308, 352, 395, 402, 409, 433, 450, 470, 477, 517, 549, 564, 621, 624, 644, 677, 682, 697, 720, 727, 752, 799, 799, 816, 825, 836, 842, 867, 892, 907, 948, 962, 962, 992, 998, 1002, 1009, 1016, 1017, 1021, 1032, 1050, 1098, 1101, 1150, 1161, 1177, 1192, 1197, 1234, 1266, 1275, 1304, 1307, 1333, 1341, 1352, 1354, 1391, 1402, 1416, 1443, 1469, 1485, 1487, 1530, 1533, 1581, 1627, 1632, 1638, 1652, 1671, 1748, 1768, 3084, 3148, 3180, 3183, 3188, 3188, 3189, 3199, 3207, 3215, 3223, 3256, 3514
Zero-point energy: 173.0 kcal/mol
Entropy at 298.15 K (vibrations below 60 cm^-1 counted as 60): 581.7 J/(mol K)
Rotational constants (GHz): 0.460, 0.118, 0.101

O=C(COC(=O)n1nnc(Br)n1)[C@H]1CCC[C@H]2NCS[C@@H]2C1, C12H16BrN5O3S

Vibrational wavenumbers, cm⁻¹: 12, 16, 24, 49, 59, 74, 94, 106, 114, 130, 180, 214, 229, 244, 250, 274, 277, 305, 320, 332, 350, 362, 386, 435, 455, 499, 506, 549, 556, 568, 593, 668, 697, 708, 732, 755, 761, 806, 814, 838, 854, 867, 898, 915, 936, 959, 982, 995, 1016, 1017, 1042, 1056, 1071, 1076, 1094, 1108, 1147, 1151, 1160, 1187, 1202, 1205, 1222, 1236, 1245, 1252, 1256, 1285, 1293, 1307, 1316, 1324, 1345, 1360, 1370, 1375, 1382, 1390, 1402, 1411, 1414, 1425, 1466, 1470, 1481, 1487, 1492, 1500, 1504, 1507, 1787, 1854, 3005, 3007, 3029, 3035, 3038, 3058, 3074, 3076, 3078, 3082, 3084, 3095, 3103, 3143, 3145, 3495
Zero-point energy: 185.8 kcal/mol
Entropy at 298.15 K (vibrations below 60 cm^-1 counted as 60): 624.3 J/(mol K)
Rotational constants (GHz): 0.503, 0.070, 0.067

O=C(COC(=O)n1nnc(Br)n1)[C@H]1CCC[C@@H]2NCS[C@@H]2C1, C12H16BrN5O3S

Vibrational wavenumbers, cm⁻¹: 16, 20, 28, 47, 53, 66, 109, 111, 138, 144, 179, 205, 243, 248, 268, 269, 290, 300, 319, 339, 361, 387, 406, 430, 467, 491, 512, 540, 550, 584, 597, 669, 691, 697, 732, 747, 759, 812, 821, 833, 850, 861, 879, 906, 932, 976, 984, 988, 995, 1026, 1043, 1049, 1059, 1085, 1099, 1120, 1133, 1152, 1160, 1175, 1198, 1201, 1226, 1230, 1231, 1250, 1266, 1275, 1289, 1313, 1327, 1332, 1348, 1358, 1362, 1374, 1387, 1399, 1402, 1406, 1408, 1417, 1466, 1474, 1483, 1484, 1490, 1502, 1504, 1508, 1781, 1861, 2998, 3012, 3032, 3033, 3041, 3045, 3057, 3076, 3078, 3084, 3086, 3091, 3095, 3143, 3148, 3490
Zero-point energy: 185.9 kcal/mol
Entropy at 298.15 K (vibrations below 60 cm^-1 counted as 60): 619.2 J/(mol K)
Rotational constants (GHz): 0.445, 0.078, 0.074